**Computed conformers of FC(F)(F)[C@H]1NC[C@H]2CCCCC[C@@H]21 (isolated molecules, atoms numbered as in the SMILES, hydrogens last, ±0.1 kcal/mol)**

{"conformer": "1", "shape": "F1-C2-C5-N6 -60°", "delta_e_kcal_per_mol": 0.00}
{"conformer": "2", "shape": "F1-C2-C5-N6 -177°", "delta_e_kcal_per_mol": 0.52}
{"conformer": "3", "shape": "F1-C2-C5-N6 -179°", "delta_e_kcal_per_mol": 0.97}
{"conformer": "4", "shape": "F1-C2-C5-N6 57°", "delta_e_kcal_per_mol": 1.67}
{"conformer": "5", "shape": "F1-C2-C5-N6 63°", "delta_e_kcal_per_mol": 2.73}